## Reaction enthalpies from bond strengths, computed (gas phase, 298.15 K, bond dissociation enthalpies in kJ/mol, ±2 kJ/mol)

COC(=O)CC(N)C[N+](=O)[O-] + N (ammonia) -> NC(N)C[N+](=O)[O-] + COC(C)=O (methyl acetate): ΔH 25.3 kJ/mol
  broken: C-C in COC(=O)CC(N)C[N+](=O)[O-] 323.9, N-H in N (ammonia) 448.6
  formed: C-N in NC(N)C[N+](=O)[O-] 335.1, C-H in COC(C)=O (methyl acetate) 412.1

COC(=O)CC(N)Cc1ccccc1 + S (hydrogen sulfide) -> Sc1ccccc1 (thiophenol) + COC(=O)CC(C)N: ΔH 22.4 kJ/mol
  broken: C-C in COC(=O)CC(N)Cc1ccccc1 436.9, S-H in S (hydrogen sulfide) 380.5
  formed: C-S in Sc1ccccc1 (thiophenol) 366.4, C-H in COC(=O)CC(C)N 428.6

COCC(N)CC(C)C + O (water) -> CC(C)O (2-propanol) + COCC(C)N: ΔH 37.1 kJ/mol
  broken: C-C in COCC(N)CC(C)C 366.8, O-H in O (water) 496.4
  formed: C-O in CC(C)O (2-propanol) 398.9, C-H in COCC(C)N 427.2

COCC(N)CNC(C)=O + C (methane) -> CC (ethane) + CC(=O)NCC(N)CO: ΔH -34.3 kJ/mol
  broken: C-O in COCC(N)CNC(C)=O 350.1, C-H in C (methane) 438.0
  formed: C-C in CC (ethane) 376.5, O-H in CC(=O)NCC(N)CO 445.9